**Bond strengths, computed (gas phase, 298.15 K, ±0.5 kcal/mol)**

NCc1cccc(F)c1

bond,radicals formed,bond dissociation enthalpy (kcal/mol)
C-N,[NH2] + [CH2]c1cccc(F)c1,73.4
C-C,[CH2]N + Fc1c[c]ccc1,95.6
C-F,NCc1c[c]ccc1 + [F],126.7
N-H,[NH]Cc1cccc(F)c1 + [H],100.1
C-H,N[CH]c1cccc(F)c1 + [H],79.9
C-H,NCc1[c]ccc(F)c1 + [H],113.5
C-H,NCc1c[c]cc(F)c1 + [H],112.9
C-H,NCc1cc[c]c(F)c1 + [H],115.3
C-H,NCc1[c]c(F)ccc1 + [H],115.3

NCc1cccc(N)c1

bond,radicals formed,bond dissociation enthalpy (kcal/mol)
C-N,[NH2] + [CH2]c1cccc(N)c1,73.3
C-C,[CH2]N + Nc1c[c]ccc1,95.0
C-N,NCc1c[c]ccc1 + [NH2],104.1
N-H,[NH]Cc1cccc(N)c1 + [H],99.8
C-H,N[CH]c1cccc(N)c1 + [H],80.4
C-H,NCc1[c]ccc(N)c1 + [H],113.5
C-H,NCc1c[c]cc(N)c1 + [H],112.3
C-H,NCc1cc[c]c(N)c1 + [H],113.3
N-H,[NH]c1cccc(CN)c1 + [H],90.6
C-H,NCc1[c]c(N)ccc1 + [H],113.1

NCc1cccc(O)c1

bond,radicals formed,bond dissociation enthalpy (kcal/mol)
C-N,[NH2] + [CH2]c1cccc(O)c1,73.5
C-C,[CH2]N + Oc1c[c]ccc1,95.5
C-O,NCc1c[c]ccc1 + [OH],111.8
N-H,[NH]Cc1cccc(O)c1 + [H],99.9
C-H,N[CH]c1cccc(O)c1 + [H],80.6
C-H,NCc1[c]ccc(O)c1 + [H],113.6
C-H,NCc1c[c]cc(O)c1 + [H],112.6
C-H,NCc1cc[c]c(O)c1 + [H],113.9
O-H,NCc1cccc([O])c1 + [H],87.3
C-H,NCc1[c]c(O)ccc1 + [H],113.6

Nc1cccc(F)c1

bond,radicals formed,bond dissociation enthalpy (kcal/mol)
C-N,[NH2] + Fc1c[c]ccc1,104.6
C-F,Nc1c[c]ccc1 + [F],126.7
N-H,[NH]c1cccc(F)c1 + [H],91.8
C-H,Nc1[c]ccc(F)c1 + [H],114.2
C-H,Nc1c[c]cc(F)c1 + [H],112.8
C-H,Nc1cc[c]c(F)c1 + [H],116.2
C-H,Nc1[c]c(F)ccc1 + [H],115.9

Nc1cccc(O)c1

bond,radicals formed,bond dissociation enthalpy (kcal/mol)
C-N,[NH2] + Oc1c[c]ccc1,104.4
C-O,Nc1c[c]ccc1 + [OH],111.6
N-H,[NH]c1cccc(O)c1 + [H],90.9
C-H,Nc1[c]ccc(O)c1 + [H],114.3
C-H,Nc1c[c]cc(O)c1 + [H],112.5
C-H,Nc1cc[c]c(O)c1 + [H],114.3
O-H,Nc1cccc([O])c1 + [H],87.1
C-H,Nc1[c]c(O)ccc1 + [H],114.4

Nc1cccc(S)c1

bond,radicals formed,bond dissociation enthalpy (kcal/mol)
C-N,[NH2] + Sc1c[c]ccc1,104.3
C-S,Nc1c[c]ccc1 + [SH],87.7
N-H,[NH]c1cccc(S)c1 + [H],91.3
C-H,Nc1[c]ccc(S)c1 + [H],113.9
C-H,Nc1c[c]cc(S)c1 + [H],112.4
C-H,Nc1cc[c]c(S)c1 + [H],113.9
S-H,Nc1cccc([S])c1 + [H],80.3
C-H,Nc1[c]c(S)ccc1 + [H],113.5